Interaction energies (calculated, isolated molecules, molecules kept rigid in the shapes that they have in contact, zero with the same shapes far apart, ±0.4 kJ/mol)

**CN(C)C (trimethylamine) and CCl (chloromethane), C···Cl**

distance (Å): interaction energy (kJ/mol)
3.49: -9
3.69: -15
3.89: -17
4.09: -16
4.29: -14
4.59: -11
4.89: -8
5.39: -5
5.89: -3
6.89: -1
7.89: -1
9.89: 0

**C=CC(=C)CC and NC=O (formamide), C···N**

2.92: -9
3.12: -18
3.32: -19
3.52: -18
3.72: -16
4.02: -13
4.32: -9
4.82: -6
5.32: -3
6.32: -1
7.32: -1
9.32: 0

**Br (hydrogen bromide) and c1ccoc1 (furan), Br···C**

3.43: -7
3.63: -13
3.83: -14
4.03: -14
4.23: -12
4.53: -9
4.83: -7
5.33: -4
5.83: -3
6.83: -1
7.83: -1
9.83: 0

**N/C=C/C=C/Cl and CNC (dimethylamine), H···N**

1.66: -13
1.86: -27
2.06: -30
2.26: -28
2.46: -25
2.76: -19
3.06: -15
3.56: -9
4.06: -6
5.06: -3
6.06: -1
8.06: -1

**C/[N+]([O-])=C/CO and O=c1cccc[nH]1 (2-pyridone), O···H**

1.43: -24
1.63: -52
1.83: -58
2.03: -55
2.23: -48
2.53: -38
2.83: -29
3.33: -19
3.83: -13
4.83: -7
5.83: -4
7.83: -2

**CO[SiH2]C(=O)O and CC=O (acetaldehyde), H···O**

1.39: -11
1.59: -34
1.79: -39
1.99: -36
2.19: -31
2.49: -24
2.79: -18
3.29: -11
3.79: -7
4.79: -3
5.79: -2
7.79: -1